Acidities of O=Cc1cccc(S)c1NO (computed, isolated molecules, 298.15 K, from a machine-learned potential, ±0.5 kcal/mol):

ion formed	atom	deprotonation enthalpy (kcal/mol)
O=Cc1cccc([S-])c1NO	S	325.4
O=Cc1cccc(S)c1[N-]O	N	334.6